## Computed enthalpies of isomers of C8H13N3O3 (gas phase, 298.15 K, ±0.01 eV)

isomer,enthalpy above the lowest of these (eV)
CC(=O)N[C@@H]1C(=O)NC(=O)[C@H]1N(C)C,0.000
CC(=O)N[C@@H]1C(=O)NC(=O)[C@@H]1N(C)C,0.055